# Computed electron affinities of radicals (gas phase, 298.15 K, ±0.02 eV)

radical	anion	electron affinity (eV)
Cc1cscc1C[NH]	Cc1cscc1C[NH-]	1.095